## Conformers, calculated (gas phase, atoms numbered as in the SMILES, hydrogens last, from a machine-learned potential, ±0.1 kcal/mol)

### N#CC[C@@H](N)C(=O)NCc1ccc([N+](=O)[O-])cc1

conformer  shape                                                                                      relative energy (kcal/mol)
1          C2-C3-C4-N5 -58°; C3-C4-N5-H22 43°; C3-C4-C6-O7 37°; C4-C6-N8-C9 175°; C6-N8-C9-C10 -102°  0.00
2          C2-C3-C4-N5 58°; C3-C4-N5-H22 46°; C3-C4-C6-O7 31°; C4-C6-N8-C9 -180°; C6-N8-C9-C10 -90°   0.55
3          C2-C3-C4-N5 -53°; C3-C4-N5-H22 43°; C3-C4-C6-O7 39°; C4-C6-N8-C9 -177°; C6-N8-C9-C10 90°   0.55
4          C2-C3-C4-N5 61°; C3-C4-N5-H22 -163°; C3-C4-C6-O7 71°; C4-C6-N8-C9 174°; C6-N8-C9-C10 -87°  1.08
5          C2-C3-C4-N5 -57°; C3-C4-N5-H22 -42°; C3-C4-C6-O7 74°; C4-C6-N8-C9 174°; C6-N8-C9-C10 93°   2.15

### COC(=O)c1cccc(Cc2ccncc2)c1

conformer  shape                                                                      relative energy (kcal/mol)
1          C1-O2-C3-O4 0°; O2-C3-C5-C6 1°; C8-C9-C10-C11 58°; C9-C10-C11-C12 59°      0.00
2          C1-O2-C3-O4 0°; O2-C3-C5-C6 -2°; C8-C9-C10-C11 72°; C9-C10-C11-C12 33°     0.05
3          C1-O2-C3-O4 0°; O2-C3-C5-C6 2°; C8-C9-C10-C11 74°; C9-C10-C11-C12 72°      0.10
4          C1-O2-C3-O4 0°; O2-C3-C5-C6 -3°; C8-C9-C10-C11 -41°; C9-C10-C11-C12 113°   0.11
5          C1-O2-C3-O4 0°; O2-C3-C5-C6 178°; C8-C9-C10-C11 -64°; C9-C10-C11-C12 120°  0.14

### C=C[C@@H](CCO)C[C@@H](C=C)C1CCC1

conformer  shape                                                                                       relative energy (kcal/mol)
1          C1-C2-C3-C4 -22°; C2-C3-C4-C5 -67°; C3-C4-C5-O6 -179°; C4-C5-O6-H23 -178°; C2-C3-C7-C8 56°  0.00
2          C1-C2-C3-C4 118°; C2-C3-C4-C5 -64°; C3-C4-C5-O6 -175°; C4-C5-O6-H23 -63°; C2-C3-C7-C8 64°   0.47
3          C1-C2-C3-C4 -126°; C2-C3-C4-C5 70°; C3-C4-C5-O6 -174°; C4-C5-O6-H23 179°; C2-C3-C7-C8 178°  1.39
4          C1-C2-C3-C4 -24°; C2-C3-C4-C5 -67°; C3-C4-C5-O6 -174°; C4-C5-O6-H23 -66°; C2-C3-C7-C8 56°   1.85
5          C1-C2-C3-C4 125°; C2-C3-C4-C5 -169°; C3-C4-C5-O6 -75°; C4-C5-O6-H23 -72°; C2-C3-C7-C8 -72°  1.85

### C=C[C@@H](CCO)C[C@H](C=C)C1CCC1

conformer  shape                                                                                        relative energy (kcal/mol)
1          C1-C2-C3-C4 -124°; C2-C3-C4-C5 66°; C3-C4-C5-O6 78°; C4-C5-O6-H23 -180°; C2-C3-C7-C8 176°    0.00
2          C1-C2-C3-C4 110°; C2-C3-C4-C5 -176°; C3-C4-C5-O6 58°; C4-C5-O6-H23 -67°; C2-C3-C7-C8 63°     0.93
3          C1-C2-C3-C4 112°; C2-C3-C4-C5 -69°; C3-C4-C5-O6 -60°; C4-C5-O6-H23 -47°; C2-C3-C7-C8 177°    1.14
4          C1-C2-C3-C4 128°; C2-C3-C4-C5 -65°; C3-C4-C5-O6 -178°; C4-C5-O6-H23 -178°; C2-C3-C7-C8 -46°  1.58
5          C1-C2-C3-C4 104°; C2-C3-C4-C5 -170°; C3-C4-C5-O6 58°; C4-C5-O6-H23 -179°; C2-C3-C7-C8 66°    2.12

### NCc1nc(N)cc(S)n1

conformer  shape                                                                        relative energy (kcal/mol)
1          H11-N1-C2-C3 -66°; N1-C2-C3-N4 155°; N4-C5-N6-H15 -15°; C7-C8-S9-H18 180°    0.00
2          H11-N1-C2-C3 -51°; N1-C2-C3-N4 44°; N4-C5-N6-H15 161°; C7-C8-S9-H18 179°     0.08
3          H11-N1-C2-C3 -165°; N1-C2-C3-N4 -150°; N4-C5-N6-H15 161°; C7-C8-S9-H18 179°  0.81
4          H11-N1-C2-C3 -166°; N1-C2-C3-N4 34°; N4-C5-N6-H15 162°; C7-C8-S9-H18 -180°   0.93
5          H11-N1-C2-C3 -66°; N1-C2-C3-N4 -43°; N4-C5-N6-H15 -15°; C7-C8-S9-H18 0°      1.13

### CSc1ccnc(C=O)n1

conformer  shape                                relative energy (kcal/mol)
1          C1-S2-C3-C4 -179°; N6-C7-C8-O9 180°  0.00
2          C1-S2-C3-C4 180°; N6-C7-C8-O9 -1°    1.12